# Conformers (computed, isolated molecules, atoms numbered as in the SMILES, hydrogens last, ±0.4 kJ/mol)

## C#CC[C@@H](CCCl)N=O

conformer: shape | energy above the lowest (kJ/mol)
1: C2-C3-C4-C5 -47°; C3-C4-C5-C6 -52°; C4-C5-C6-Cl7 -58°; C3-C4-N8-O9 145° | 0.0
2: C2-C3-C4-C5 65°; C3-C4-C5-C6 -174°; C4-C5-C6-Cl7 179°; C3-C4-N8-O9 124° | 0.3
3: C2-C3-C4-C5 56°; C3-C4-C5-C6 42°; C4-C5-C6-Cl7 61°; C3-C4-N8-O9 10° | 0.3
4: C2-C3-C4-C5 179°; C3-C4-C5-C6 -175°; C4-C5-C6-Cl7 66°; C3-C4-N8-O9 124° | 0.3
5: C2-C3-C4-C5 -52°; C3-C4-C5-C6 -172°; C4-C5-C6-Cl7 66°; C3-C4-N8-O9 118° | 2.3

## C#CC[C@@H](CN)N=O

1: C2-C3-C4-C5 66°; C3-C4-C5-N6 60°; C4-C5-N6-H15 -161°; C3-C4-N7-O8 -1° | 0.0
2: C2-C3-C4-C5 61°; C3-C4-C5-N6 55°; C4-C5-N6-H15 57°; C3-C4-N7-O8 -13° | 0.6
3: C2-C3-C4-C5 66°; C3-C4-C5-N6 -175°; C4-C5-N6-H15 -61°; C3-C4-N7-O8 142° | 1.8
4: C2-C3-C4-C5 177°; C3-C4-C5-N6 -176°; C4-C5-N6-H15 55°; C3-C4-N7-O8 140° | 3.4
5: C2-C3-C4-C5 174°; C3-C4-C5-N6 -64°; C4-C5-N6-H15 -73°; C3-C4-N7-O8 129° | 5.9

## C#CC[C@@H](CNC(C)=O)N=O

1: C2-C3-C4-C5 179°; C3-C4-C5-N6 -175°; C4-C5-N6-C7 76°; C5-N6-C7-C8 -174°; C3-C4-N10-O11 138° | 0.0
2: C2-C3-C4-C5 63°; C3-C4-C5-N6 -179°; C4-C5-N6-C7 76°; C5-N6-C7-C8 -174°; C3-C4-N10-O11 140° | 0.5
3: C2-C3-C4-C5 175°; C3-C4-C5-N6 54°; C4-C5-N6-C7 -99°; C5-N6-C7-C8 180°; C3-C4-N10-O11 115° | 0.8
4: C2-C3-C4-C5 -52°; C3-C4-C5-N6 -172°; C4-C5-N6-C7 73°; C5-N6-C7-C8 -175°; C3-C4-N10-O11 142° | 0.9
5: C2-C3-C4-C5 52°; C3-C4-C5-N6 47°; C4-C5-N6-C7 103°; C5-N6-C7-C8 178°; C3-C4-N10-O11 -12° | 2.6

## C#CC[C@@H](Cc1ccc([N+](=O)[O-])cc1)N=O

1: C2-C3-C4-C5 61°; C3-C4-C5-C6 55°; C4-C5-C6-C7 83°; C8-C9-N10-O11 0°; C3-C4-N15-O16 -1° | 0.0
2: C2-C3-C4-C5 64°; C3-C4-C5-C6 -172°; C4-C5-C6-C7 -93°; C8-C9-N10-O11 180°; C3-C4-N15-O16 126° | 4.5
3: C2-C3-C4-C5 -52°; C3-C4-C5-C6 -62°; C4-C5-C6-C7 98°; C8-C9-N10-O11 0°; C3-C4-N15-O16 141° | 5.7
4: C2-C3-C4-C5 62°; C3-C4-C5-C6 52°; C4-C5-C6-C7 84°; C8-C9-N10-O11 179°; C3-C4-N15-O16 122° | 5.9
5: C2-C3-C4-C5 177°; C3-C4-C5-C6 -64°; C4-C5-C6-C7 104°; C8-C9-N10-O11 1°; C3-C4-N15-O16 134° | 7.3

## C#CC[C@@H](Cc1cccs1)N=O

1: C2-C3-C4-C5 62°; C3-C4-C5-C6 56°; C4-C5-C6-C7 79°; C3-C4-N11-O12 -1° | 0.0
2: C2-C3-C4-C5 -52°; C3-C4-C5-C6 -59°; C4-C5-C6-C7 101°; C3-C4-N11-O12 144° | 4.0
3: C2-C3-C4-C5 65°; C3-C4-C5-C6 -175°; C4-C5-C6-C7 -91°; C3-C4-N11-O12 125° | 4.1
4: C2-C3-C4-C5 180°; C3-C4-C5-C6 -59°; C4-C5-C6-C7 110°; C3-C4-N11-O12 134° | 4.1
5: C2-C3-C4-C5 62°; C3-C4-C5-C6 -177°; C4-C5-C6-C7 87°; C3-C4-N11-O12 109° | 5.7

## C#CC[C@@H](Cl)N=O

1: C2-C3-C4-Cl5 -62°; C3-C4-N6-O7 -126° | 0.0
2: C2-C3-C4-Cl5 178°; C3-C4-N6-O7 123° | 0.3
3: C2-C3-C4-Cl5 66°; C3-C4-N6-O7 118° | 3.2
4: C2-C3-C4-Cl5 173°; C3-C4-N6-O7 -10° | 3.8
5: C2-C3-C4-Cl5 -61°; C3-C4-N6-O7 96° | 8.0